Electron affinities of radicals, calculated (gas phase, 298.15 K, ±1.8 kJ/mol):

radical: anion, electron affinity (kJ/mol)
C=CCOC[O]: C=CCOC[O-], 227.2
C[C](C=O)C(N)=O: C[C-](C=O)C(N)=O, 253.2
CC(C=O)C([NH])=O: CC(C=O)C([NH-])=O, 317.0